Computed reaction enthalpies from bond strengths (gas phase, 298.15 K, bond dissociation enthalpies in kJ/mol, machine-learned potential, ±1.9 kJ/mol):

C=CC1CCCSC1 + methane (C) → propene (C=CC) + C1CCSCC1
Broken: C-C in C=CC1CCCSC1 413.5, C-H in methane (C) 438.0
Formed: C-C in propene (C=CC) 423.0, C-H in C1CCSCC1 410.8
ΔH = 851.5 - 833.8 = 17.7 kJ/mol

CC(C)(Br)CN + hydrogen ([H][H]) → CC(C)CN + hydrogen bromide (Br)
Broken: C-Br in CC(C)(Br)CN 302.9, H-H in hydrogen ([H][H]) 435.4
Formed: C-H in CC(C)CN 406.2, Br-H in hydrogen bromide (Br) 364.7
ΔH = 738.3 - 770.9 = -32.6 kJ/mol